**Computed geometry of C[S@@](=O)[C@H](Br)CCc1ccc(C(F)(F)F)cc1, C11H12BrF3OS (gas phase, Å, at the energy minimum)**

29
C[S@@](=O)[C@H](Br)CCc1ccc(C(F)(F)F)cc1
C 0.6124 -4.5203 -0.2791
S 0.5207 -3.0968 -1.3705
O -0.9190 -2.8824 -1.6511
C 0.9473 -1.7864 -0.1689
Br 2.8235 -1.9496 0.3018
C 0.0384 -1.7277 1.0368
C 0.1674 -0.4162 1.8185
C -0.0899 0.7933 0.9610
C -1.3622 1.0298 0.4365
C -1.5999 2.1167 -0.3914
C -0.5571 2.9824 -0.7074
C -0.8210 4.1827 -1.5656
F 0.2656 4.5582 -2.2487
F -1.7945 3.9581 -2.4542
F -1.2023 5.2405 -0.8331
C 0.7147 2.7633 -0.1946
C 0.9424 1.6701 0.6336
H 1.6032 -4.5921 0.1636
H -0.1648 -4.4351 0.4761
H 0.4196 -5.3843 -0.9099
H 0.8760 -0.8763 -0.7633
H 0.2437 -2.5667 1.7012
H -0.9808 -1.8392 0.6560
H -0.5454 -0.4423 2.6442
H 1.1643 -0.3492 2.2548
H -2.1739 0.3534 0.6713
H -2.5857 2.2870 -0.7987
H 1.5221 3.4357 -0.4451
H 1.9352 1.4935 1.0263

Rotational constants (GHz): 0.605, 0.143, 0.133